Calculated conformers of CC(=O)/C=C/C=C/[N+](=O)[O-] (isolated molecules, atoms numbered as in the SMILES, hydrogens last, ±0.004 eV)

| conformer | shape | energy above the lowest (eV) |
| --- | --- | --- |
| 1 | C1-C2-C4-C5 179°; C4-C5-C6-C7 179°; C6-C7-N8-O9 180° | 0.000 |
| 2 | C1-C2-C4-C5 1°; C4-C5-C6-C7 -180°; C6-C7-N8-O9 179° | 0.007 |
| 3 | C1-C2-C4-C5 -2°; C4-C5-C6-C7 30°; C6-C7-N8-O9 179° | 0.135 |
| 4 | C1-C2-C4-C5 -177°; C4-C5-C6-C7 -29°; C6-C7-N8-O9 2° | 0.136 |